Computed conformers (gas phase, atoms numbered as in the SMILES, hydrogens last, ±0.1 kcal/mol)

C=CCC[C@@H](N)F

conformer: shape | energy above the lowest (kcal/mol)
1: C1-C2-C3-C4 115°; C2-C3-C4-C5 -66°; C3-C4-C5-N6 180°; C4-C5-N6-H16 57° | 0.00
2: C1-C2-C3-C4 -120°; C2-C3-C4-C5 -180°; C3-C4-C5-N6 67°; C4-C5-N6-H16 -179° | 0.48
3: C1-C2-C3-C4 0°; C2-C3-C4-C5 179°; C3-C4-C5-N6 67°; C4-C5-N6-H16 58° | 0.52
4: C1-C2-C3-C4 -112°; C2-C3-C4-C5 -59°; C3-C4-C5-N6 -174°; C4-C5-N6-H16 57° | 0.67
5: C1-C2-C3-C4 -127°; C2-C3-C4-C5 73°; C3-C4-C5-N6 -66°; C4-C5-N6-H16 -179° | 0.83

C=CCC[C@@H](N)[S@@](C)=O

1: C1-C2-C3-C4 -115°; C2-C3-C4-C5 65°; C3-C4-C5-N6 64°; C4-C5-N6-H18 -166°; C4-C5-S7-C8 168° | 0.00
2: C1-C2-C3-C4 120°; C2-C3-C4-C5 -58°; C3-C4-C5-N6 176°; C4-C5-N6-H18 -167°; C4-C5-S7-C8 168° | 0.30
3: C1-C2-C3-C4 -120°; C2-C3-C4-C5 -178°; C3-C4-C5-N6 64°; C4-C5-N6-H18 75°; C4-C5-S7-C8 168° | 0.71
4: C1-C2-C3-C4 0°; C2-C3-C4-C5 180°; C3-C4-C5-N6 66°; C4-C5-N6-H18 171°; C4-C5-S7-C8 82° | 1.06
5: C1-C2-C3-C4 120°; C2-C3-C4-C5 -59°; C3-C4-C5-N6 176°; C4-C5-N6-H18 -49°; C4-C5-S7-C8 173° | 1.78

C=CCC[C@@H](N)[S@](C)=O

1: C1-C2-C3-C4 117°; C2-C3-C4-C5 -178°; C3-C4-C5-N6 179°; C4-C5-N6-H18 51°; C4-C5-S7-C8 -57° | 0.00
2: C1-C2-C3-C4 -114°; C2-C3-C4-C5 65°; C3-C4-C5-N6 60°; C4-C5-N6-H18 66°; C4-C5-S7-C8 56° | 0.12
3: C1-C2-C3-C4 -119°; C2-C3-C4-C5 65°; C3-C4-C5-N6 66°; C4-C5-N6-H18 64°; C4-C5-S7-C8 166° | 0.33
4: C1-C2-C3-C4 119°; C2-C3-C4-C5 179°; C3-C4-C5-N6 59°; C4-C5-N6-H18 -177°; C4-C5-S7-C8 55° | 0.98
5: C1-C2-C3-C4 106°; C2-C3-C4-C5 75°; C3-C4-C5-N6 168°; C4-C5-N6-H18 50°; C4-C5-S7-C8 -55°; hydrogen bond N6-H···O9 2.25 Å | 1.03

C=CCC[C@@H](N)SC

1: C1-C2-C3-C4 118°; C2-C3-C4-C5 -61°; C3-C4-C5-N6 171°; C4-C5-N6-H17 67°; C4-C5-S7-C8 173° | 0.00
2: C1-C2-C3-C4 119°; C2-C3-C4-C5 -179°; C3-C4-C5-N6 175°; C4-C5-N6-H17 175°; C4-C5-S7-C8 -56° | 0.96
3: C1-C2-C3-C4 119°; C2-C3-C4-C5 180°; C3-C4-C5-N6 63°; C4-C5-N6-H17 58°; C4-C5-S7-C8 -60° | 1.12
4: C1-C2-C3-C4 109°; C2-C3-C4-C5 61°; C3-C4-C5-N6 61°; C4-C5-N6-H17 60°; C4-C5-S7-C8 71° | 1.15
5: C1-C2-C3-C4 116°; C2-C3-C4-C5 -179°; C3-C4-C5-N6 -61°; C4-C5-N6-H17 67°; C4-C5-S7-C8 60° | 1.26

C=CCC[C@@H](N)c1ccc(N)cc1

1: C1-C2-C3-C4 125°; C2-C3-C4-C5 -64°; C3-C4-C5-N6 179°; C4-C5-N6-H22 -178°; C4-C5-C7-C8 -69° | 0.00
2: C1-C2-C3-C4 -117°; C2-C3-C4-C5 -177°; C3-C4-C5-N6 178°; C4-C5-N6-H22 -60°; C4-C5-C7-C8 -70° | 0.46
3: C1-C2-C3-C4 -118°; C2-C3-C4-C5 179°; C3-C4-C5-N6 63°; C4-C5-N6-H22 -67°; C4-C5-C7-C8 102° | 0.97
4: C1-C2-C3-C4 -116°; C2-C3-C4-C5 180°; C3-C4-C5-N6 -61°; C4-C5-N6-H22 -58°; C4-C5-C7-C8 86° | 1.09
5: C1-C2-C3-C4 -8°; C2-C3-C4-C5 -72°; C3-C4-C5-N6 -180°; C4-C5-N6-H22 -179°; C4-C5-C7-C8 107° | 1.15

CC#C[C@@H](N)CC#N

1: C3-C4-N5-H13 -59°; C3-C4-C6-C7 -65° | 0.00
2: C3-C4-N5-H13 -52°; C3-C4-C6-C7 178° | 0.51
3: C3-C4-N5-H13 50°; C3-C4-C6-C7 59° | 0.68
4: C3-C4-N5-H13 49°; C3-C4-C6-C7 171° | 1.25
5: C3-C4-N5-H13 58°; C3-C4-C6-C7 -66° | 1.50